Calculated positions (pm) and forces (nN, ±0.014), distorted molecules. Atoms in the order of the SMILES, hydrogens last

C#C/C(CC#N)=N\O:

Energy above the relaxed shape: 21 zJ

atom x y z Fx Fy Fz
C1 58.9 226.9 -54.3 0.171 -0.015 0.129
C2 9.8 121.0 -18.8 1.114 2.276 -0.575
C3 -36.3 -6.9 22.0 0.720 0.781 -0.605
C4 61.7 -111.7 59.3 1.672 0.668 1.072
C5 155.6 -142.5 -47.8 0.594 -0.735 -0.980
N6 229.9 -169.9 -132.8 -0.615 0.343 0.743
N7 -157.9 -42.3 24.6 -1.787 -0.177 0.355
O8 -243.5 62.2 -7.5 2.882 1.029 -0.256
H9 105.6 321.8 -84.1 -1.001 -1.803 0.514
H10 121.3 -80.5 146.3 -0.194 0.294 -0.392
H11 8.2 -197.2 93.2 -0.654 -1.411 -0.153
H12 -326.3 21.0 -1.3 -2.902 -1.250 0.149

CN(C)[C@H]1C[C@@H]1N:

Energy above the relaxed shape: 26 zJ

atom x y z Fx Fy Fz
C1 193.1 -55.5 -91.0 0.042 0.066 0.019
N2 51.2 -65.8 -62.3 0.023 -0.029 -0.016
C3 18.9 -196.8 -8.7 -0.059 0.032 -0.009
C4 10.1 37.3 28.2 0.065 0.079 0.074
C5 -20.4 172.3 -29.7 0.885 3.273 2.352
C6 -131.6 84.3 20.6 0.009 0.133 0.088
N7 -193.9 124.1 144.0 0.013 -0.070 0.019
H8 214.8 42.7 -132.7 -0.008 -0.038 0.018
H9 255.2 -69.4 -1.1 -0.025 0.001 -0.028
H10 221.2 -131.3 -164.0 0.005 -0.019 -0.015
H11 46.5 -273.7 -80.7 0.007 -0.005 -0.002
H12 -88.3 -203.2 9.4 0.007 -0.005 -0.002
H13 71.3 -217.4 85.9 0.023 -0.005 0.015
H14 53.7 36.0 128.1 -0.007 -0.014 0.001
H15 -9.9 182.4 -136.6 0.043 0.123 0.014
H16 5.8 267.5 35.9 -0.994 -3.576 -2.484
H17 -191.4 36.0 -55.9 -0.003 0.021 -0.025
H18 -238.8 45.3 188.8 -0.005 -0.002 -0.003
H19 -264.9 194.0 127.3 -0.020 0.033 -0.012

C=CC[C@H](O)/C=C\CC#N:

Energy above the relaxed shape: 1553 zJ

atom x y z Fx Fy Fz
C1 194.3 -146.4 -136.8 3.860 -5.614 11.023
C2 77.4 -156.0 -91.6 -15.434 0.722 2.542
C3 -45.9 -93.4 -175.2 1.754 2.645 2.646
C4 -84.1 46.3 -101.0 -4.611 -0.616 -0.288
O5 15.1 139.9 -81.0 7.356 -5.666 -0.192
C6 -155.4 31.9 29.5 -1.300 -5.625 7.425
C7 -107.8 66.4 165.0 -19.368 -13.930 -7.313
C8 -4.1 117.2 223.2 4.644 18.964 1.620
C9 126.5 90.6 197.9 -24.036 14.270 2.420
N10 211.9 32.7 194.0 30.218 -18.319 -2.288
H11 221.0 -126.9 -224.0 3.356 3.557 -11.841
H12 259.0 -205.2 -73.4 1.804 0.881 -0.108
H13 31.2 -194.7 8.2 3.072 0.755 -2.579
H14 8.1 -57.8 -267.8 -2.391 -1.103 0.435
H15 -149.0 -147.2 -178.4 3.682 0.710 -0.659
H16 -164.5 93.0 -159.5 0.551 -0.028 -1.105
H17 93.9 62.3 -67.3 -3.079 5.844 -0.420
H18 -259.3 -67.7 26.7 4.931 5.578 0.331
H19 -193.5 5.0 256.0 3.677 3.125 -4.471
H20 -9.8 230.1 147.9 0.842 -3.092 1.257
H21 -23.3 206.5 290.7 0.473 -3.060 1.562

COCO/C=C\OC(F)(F)F:

Energy above the relaxed shape: 48 zJ

atom x y z Fx Fy Fz
C1 -12.8 -281.0 66.6 -1.999 4.632 -0.650
O2 -60.9 -186.9 168.8 -0.296 -1.610 -0.048
C3 31.3 -91.7 204.2 -0.395 1.194 -0.947
O4 56.0 -4.2 93.8 0.321 0.811 -0.327
C5 -49.9 73.6 57.7 -0.943 -1.025 1.777
C6 -50.0 153.0 -48.2 2.424 -0.664 -0.350
O7 65.4 165.0 -126.5 -0.552 -1.125 2.445
C8 49.4 223.5 -244.9 1.313 -0.842 1.791
F9 -35.5 159.4 -319.0 -1.944 -1.043 -2.022
F10 9.2 347.1 -233.0 -0.832 2.264 -0.207
F11 167.1 221.0 -300.2 1.606 0.419 -1.620
H12 2.8 -219.9 -26.5 -0.023 -1.456 1.162
H13 76.9 -323.6 100.3 1.954 -1.259 0.512
H14 -92.8 -351.4 53.8 -0.151 -0.498 -0.080
H15 129.7 -134.1 224.0 0.000 0.056 0.421
H16 -9.3 -30.3 287.7 0.382 -1.153 -0.608
H17 -138.9 67.5 123.2 0.899 0.166 -0.993
H18 -130.6 212.9 -76.8 -1.765 1.133 -0.252